Isomers, computed (isolated molecules, 298.15 K)

C7H14O2S (±0.2 kcal/mol)

| isomer | relative enthalpy (kcal/mol) |
| --- | --- |
| CO[C@@H]1CC[C@@H](S)C[C@@H]1O | 0.3 |
| CO[C@@H]1CC[C@H](S)C[C@H]1O | 1.2 |
| CO[C@@H]1CC[C@@H](S)C[C@H]1O | 0.0 |
| CO[C@@H]1CC[C@H](S)C[C@@H]1O | 0.4 |

C7H12N2S (±0.5 kcal/mol)

| isomer | relative enthalpy (kcal/mol) |
| --- | --- |
| CSC[C@@](N)(C#N)C1CC1 | 36.2 |
| CC(C)(C)c1csc(N)n1 | 0.0 |

C7H12O3 (±0.2 kcal/mol)

| isomer | relative enthalpy (kcal/mol) |
| --- | --- |
| COC(=O)[C@@H]1CCC[C@H]1O | 0.9 |
| COC(=O)[C@@H]1CCC[C@@H]1O | 0.0 |

C14H18N6O2S2 (±0.3 kcal/mol)

| isomer | relative enthalpy (kcal/mol) |
| --- | --- |
| CN(C)[C@@]1(/C=C(\c2ccncn2)S(N)(=O)=O)CCc2nsnc2C1 | 0.0 |
| CN(C)[C@@]1(/C=C(/c2ccncn2)S(N)(=O)=O)CCc2nsnc2C1 | 4.4 |

C4H2O3 (±0.3 kcal/mol)

| isomer | relative enthalpy (kcal/mol) |
| --- | --- |
| C#CC(=O)C(=O)O | 42.2 |
| O=C1C=CC(=O)O1 | 0.0 |

C14H16O (±0.7 kcal/mol)

| isomer | relative enthalpy (kcal/mol) |
| --- | --- |
| CC(=O)/C(=C/c1ccc(C)cc1)C1CC1 | 0.0 |
| C=C(C)/C=C(\Oc1ccccc1)C1CC1 | 20.6 |
| C(=C(/Oc1ccccc1)C1CC1)/C1CC1 | 31.0 |
| C=C/C(=C/c1ccc(OC)cc1)C1CC1 | 24.5 |